Tautomers, computed (isolated molecules, 298.15 K, from a machine-learned potential, ±0.018 eV):

tautomer A: tautomer B | ΔH (A to B) (eV) | ΔG (A to B) (eV) | B at equilibrium (%)
- O=CC(CC1CO1)=NO: O=CC(CC1CO1)N=O | 0.905 | 0.878 | <1
- O=CC(CC1CO1)=NO: O=NC(=CO)CC1CO1 | 0.574 | 0.626 | <1